Dissociation curves of c1ccsc1 and Br, S···Br (computed, isolated molecules, molecules kept rigid in the shapes that they have in contact, zero with the same shapes far apart, ±0.1 kcal/mol)

distance (Å): energy (kcal/mol)
3.72: -2.1
3.92: -3.5
4.12: -3.8
4.32: -3.6
4.52: -3.2
4.82: -2.5
5.12: -1.9
5.62: -1.1
6.12: -0.7
7.12: -0.3
8.12: -0.1
10.12: 0.0